**Calculated heats of reaction (gas phase, 298.15 K, from a machine-learned potential, ±0.6 kcal/mol)**

reaction,type,heat of reaction (kcal/mol),ΔG (kcal/mol)
C=CC1COC(Cl)C1 + BrBr = ClC1CC(C(Br)CBr)CO1,addition of bromine to the C=C bond,-27.7,-15.8
C=CC1COC(Cl)C1 + [H][H] = CCC1COC(Cl)C1,hydrogenation of the C=C bond,-30.1,-21.3
C=CC1COC(Cl)C1 = C=CC1C=COC1 + Cl,loss of hydrogen chloride,16.7,6.0
C=CC1COC(Cl)C1 + Cl = CC(Cl)C1COC(Cl)C1,addition of hydrogen chloride to the C=C bond,-17.3,-6.0
C=CC1COC(Cl)C1 + Br = ClC1CC(CCBr)CO1,addition of hydrogen bromide to the C=C bond,-16.5,-5.3
C=CC1COC(Cl)C1 + O = CC(O)C1COC(Cl)C1,addition of water to the C=C bond,-12.3,-0.7
C=CC1COC(Cl)C1 + ClCl = C=CC1(Cl)COC(Cl)C1 + Cl,chlorination of a saturated carbon,-28.6,-27.3
C=CC1COC(Cl)C1 + C = C=C + CC1COC(Cl)C1,exchange of groups with methane,5.1,4.3
CSCN=CCC(=O)O + C = CC(=O)O + CC=NCSC,exchange of groups with methane,1.3,-1.9
CSCN=CCC(=O)O + OO = CS(=O)CN=CCC(=O)O + O,oxidation of the sulfur atom with hydrogen peroxide,-52.8,-51.4
CSCN=CCC(=O)O + ClCl = CSCN=CC(Cl)C(=O)O + Cl,chlorination of a saturated carbon,-23.0,-22.9
CSCN=CCC(=O)O + CO = COC(=O)CC=NCSC + O,esterification with methanol,-4.4,-3.6
CSCN=CCC(=O)O + C = CCC=NCSC + O=CO,exchange of groups with methane,8.7,6.2
CSCN=CCC(=O)O + CN = CNC(=O)CC=NCSC + O,condensation of the acid with methylamine,-6.3,-6.1
CSCN=CCC(=O)O + ClCl = O=C(O)CC=NCSCCl + Cl,chlorination of a saturated carbon,-28.0,-26.7
CSCN=CCC(=O)O + [H][H] = CSCNCCC(=O)O,hydrogenation of the C=N bond,-21.3,-12.6
Fc1ccon1 + O[N+](=O)[O-] = O=[N+]([O-])c1cc(F)no1 + O,nitration of the aromatic ring with nitric acid,-19.5,-18.4
Fc1ccon1 + ClCl = Fc1cc(Cl)on1 + Cl,chlorination of the aromatic ring,-25.8,-25.3
Fc1ccon1 + O[N+](=O)[O-] = O=[N+]([O-])c1conc1F + O,nitration of the aromatic ring with nitric acid,-19.4,-18.3
Fc1ccon1 + ClCl = Fc1nocc1Cl + Cl,chlorination of the aromatic ring,-22.4,-22.1